Conformers of COC(=O)[C@H]1C[C@H](NN)CSC[C@@H]1Cl, computed (isolated molecules, atoms numbered as in the SMILES, hydrogens last, from a machine-learned potential, ±0.1 kcal/mol)

conformer	shape	relative energy (kcal/mol)
1	C1-O2-C3-O4 3°; O2-C3-C5-C6 -78°; C6-C7-N8-N9 56°; C7-N8-N9-H23 149°	0.00
2	C1-O2-C3-O4 -2°; O2-C3-C5-C6 111°; C6-C7-N8-N9 168°; C7-N8-N9-H23 -31°	0.43
3	C1-O2-C3-O4 3°; O2-C3-C5-C6 -70°; C6-C7-N8-N9 167°; C7-N8-N9-H23 -31°	0.81
4	C1-O2-C3-O4 1°; O2-C3-C5-C6 54°; C6-C7-N8-N9 58°; C7-N8-N9-H23 153°	0.89
5	C1-O2-C3-O4 1°; O2-C3-C5-C6 76°; C6-C7-N8-N9 176°; C7-N8-N9-H23 95°	1.05